Effects of one substituent (computed, gas phase, 298.15 K, ±0.6 kcal/mol):

Addition of hydrogen cyanide to the carbonyl group with C#N

substituent,molecule,product,reaction enthalpy (kcal/mol)
4-fluorophenyl,O=CC(CCO)Cc1ccc(F)cc1,N#CC(O)C(CCO)Cc1ccc(F)cc1,-17.5
trifluoromethoxy,O=CC(CCO)COC(F)(F)F,N#CC(O)C(CCO)COC(F)(F)F,-16.9
cyclobutyl,O=CC(CCO)CC1CCC1,N#CC(O)C(CCO)CC1CCC1,-16.4
cyclopropyl,O=CC(CCO)CC1CC1,N#CC(O)C(CCO)CC1CC1,-15.9
hydroxy,O=CC(CO)CCO,N#CC(O)C(CO)CCO,-14.4
H,CC(C=O)CCO,CC(CCO)C(O)C#N,-13.0
tert-butyl,CC(C)(C)CC(C=O)CCO,CC(C)(C)CC(CCO)C(O)C#N,-12.9

Bond dissociation enthalpy

substituent,molecule,product,bond dissociation enthalpy (kcal/mol)
vinyl,C=CCNS(=O)(=O)c1cccc(C=O)c1,C=C[CH]NS(=O)(=O)c1cccc(C=O)c1 + [H],80.2
methoxycarbonyl,COC(=O)CNS(=O)(=O)c1cccc(C=O)c1,COC(=O)[CH]NS(=O)(=O)c1cccc(C=O)c1 + [H],87.0
nitro,O=Cc1cccc(S(=O)(=O)NC[N+](=O)[O-])c1,O=Cc1cccc(S(=O)(=O)N[CH][N+](=O)[O-])c1 + [H],91.0
methylthio,CSCNS(=O)(=O)c1cccc(C=O)c1,CS[CH]NS(=O)(=O)c1cccc(C=O)c1 + [H],92.5
methylsulfonyl,CS(=O)(=O)CNS(=O)(=O)c1cccc(C=O)c1,CS(=O)(=O)[CH]NS(=O)(=O)c1cccc(C=O)c1 + [H],93.7
methyl,CCNS(=O)(=O)c1cccc(C=O)c1,C[CH]NS(=O)(=O)c1cccc(C=O)c1 + [H],94.4
acetamido,CC(=O)NCNS(=O)(=O)c1cccc(C=O)c1,CC(=O)N[CH]NS(=O)(=O)c1cccc(C=O)c1 + [H],94.5
ethyl,CCCNS(=O)(=O)c1cccc(C=O)c1,CC[CH]NS(=O)(=O)c1cccc(C=O)c1 + [H],94.6
hydroxymethyl,O=Cc1cccc(S(=O)(=O)NCCO)c1,O=Cc1cccc(S(=O)(=O)N[CH]CO)c1 + [H],94.9
bromo,O=Cc1cccc(S(=O)(=O)NCBr)c1,O=Cc1cccc(S(=O)(=O)N[CH]Br)c1 + [H],96.6
hydroxy,O=Cc1cccc(S(=O)(=O)NCO)c1,O=Cc1cccc(S(=O)(=O)N[CH]O)c1 + [H],99.3
acetoxy,CC(=O)OCNS(=O)(=O)c1cccc(C=O)c1,CC(=O)O[CH]NS(=O)(=O)c1cccc(C=O)c1 + [H],100.4

substituent,molecule,product,bond dissociation enthalpy (kcal/mol)
carboxy,O=C(O)CNc1cccc(C2CC2)c1,O=C(O)CNc1c[c]cc(C2CC2)c1 + [H],111.4
acetoxy,CC(=O)OCNc1cccc(C2CC2)c1,CC(=O)OCNc1c[c]cc(C2CC2)c1 + [H],111.6
nitro,O=[N+]([O-])CNc1cccc(C2CC2)c1,O=[N+]([O-])CNc1c[c]cc(C2CC2)c1 + [H],111.8
H,CNc1cccc(C2CC2)c1,CNc1c[c]cc(C2CC2)c1 + [H],112.1
benzyl,c1ccc(CCNc2cccc(C3CC3)c2)cc1,[c]1cc(NCCc2ccccc2)cc(C2CC2)c1 + [H],112.1
methylthio,CSCNc1cccc(C2CC2)c1,CSCNc1c[c]cc(C2CC2)c1 + [H],112.2
formyl,O=CCNc1cccc(C2CC2)c1,O=CCNc1c[c]cc(C2CC2)c1 + [H],112.2
dimethylamino,CN(C)CNc1cccc(C2CC2)c1,CN(C)CNc1c[c]cc(C2CC2)c1 + [H],112.2
ethynyl,C#CCNc1cccc(C2CC2)c1,C#CCNc1c[c]cc(C2CC2)c1 + [H],112.3
mercapto,SCNc1cccc(C2CC2)c1,SCNc1c[c]cc(C2CC2)c1 + [H],112.4
methylsulfonyl,CS(=O)(=O)CNc1cccc(C2CC2)c1,CS(=O)(=O)CNc1c[c]cc(C2CC2)c1 + [H],112.5
cyano,N#CCNc1cccc(C2CC2)c1,N#CCNc1c[c]cc(C2CC2)c1 + [H],112.6